Relaxed molecules: calculated positions (Å); atoms in the order of the SMILES, hydrogens last

# COC[C@H](N)CS(C)(=O)=O

Angles: C1–O2–C3 112°, O2–C3–C4 109°, C3–C4–N5 108°, C3–C4–C6 110°, N5–C4–C6 115°, C4–C6–S7 114°, C6–S7–C8 104°, C6–S7–O9 108°, C6–S7–O10 109°, C8–S7–O9 108°, C8–S7–O10 108°, O9–S7–O10 120°

C4 [C@H]: H16, N5, C6 anticlockwise seen from C3

Positions:
C1 -3.069 1.103 0.875
O2 -1.799 0.788 0.347
C3 -1.492 -0.576 0.519
C4 -0.136 -0.858 -0.100
N5 0.116 -2.285 -0.009
C6 0.923 0.035 0.555
S7 2.441 0.143 -0.355
C8 2.044 1.200 -1.714
O9 3.402 0.820 0.464
O10 2.752 -1.157 -0.890
H11 -3.110 0.896 1.949
H12 -3.236 2.163 0.709
H13 -3.854 0.530 0.376
H14 -1.476 -0.829 1.589
H15 -2.240 -1.210 0.034
H16 -0.211 -0.605 -1.159
H17 0.174 -2.567 0.963
H18 1.016 -2.494 -0.425
H19 1.218 -0.358 1.530
H20 0.566 1.056 0.683
H21 2.961 1.284 -2.292
H22 1.262 0.748 -2.317
H23 1.745 2.172 -1.334

# O[C@H](Cc1ccccc1)C1CC1

Angles: O1–C2–C3 106°, O1–C2–C10 111°, C3–C2–C10 113°, C2–C3–C4 112°, C3–C4–C5 121°, C3–C4–C9 120°, C5–C4–C9 119°, C4–C5–C6 121°, C5–C6–C7 120°, C6–C7–C8 120°, C7–C8–C9 120°, C4–C9–C8 121°, C2–C10–C11 120°, C2–C10–C12 118°, C11–C10–C12 60°, C10–C11–C12 60°, C10–C12–C11 60°

C2 [C@H]: H14, C3, C10 anticlockwise seen from O1

Positions:
O1 1.872 1.404 -2.164
C2 1.125 0.883 -1.070
C3 0.644 -0.496 -1.508
C4 -0.004 -1.257 -0.386
C5 -1.390 -1.298 -0.248
C6 -1.981 -1.953 0.827
C7 -1.190 -2.578 1.783
C8 0.195 -2.551 1.652
C9 0.780 -1.896 0.575
C10 0.005 1.808 -0.694
C11 -0.473 1.851 0.726
C12 0.320 3.001 0.171
H13 2.013 2.339 -1.994
H14 1.779 0.764 -0.195
H15 1.509 -1.041 -1.887
H16 -0.052 -0.369 -2.339
H17 -2.011 -0.808 -0.989
H18 -3.058 -1.974 0.917
H19 -1.647 -3.089 2.619
H20 0.818 -3.043 2.387
H21 1.858 -1.882 0.475
H22 -0.738 1.953 -1.469
H23 -1.527 1.996 0.900
H24 0.016 1.195 1.430
H25 1.339 3.114 0.514
H26 -0.198 3.926 -0.030

# C=C(CO/C=C/SC)[N+](=O)[O-]

Angles: C1–C2–C3 127°, C1–C2–N9 119°, C3–C2–N9 113°, C2–C3–O4 107°, C3–O4–C5 116°, O4–C5–C6 127°, C5–C6–S7 119°, C6–S7–C8 100°, C2–N9–O10 119°, C2–N9–O11 116°, O10–N9–O11 125°

C5=C6 E: O4 and S7 on opposite sides

Positions:
C1 -1.924 -2.527 1.139
C2 -1.183 -1.527 1.594
C3 -0.555 -0.427 0.801
O4 -0.880 -0.649 -0.555
C5 -0.391 0.263 -1.431
C6 0.335 1.351 -1.147
S7 0.743 2.472 -2.431
C8 2.544 2.348 -2.390
N9 -0.914 -1.437 3.035
O10 -1.373 -2.286 3.779
O11 -0.225 -0.486 3.390
H12 -2.123 -2.596 0.082
H13 -2.320 -3.261 1.822
H14 0.528 -0.429 0.943
H15 -0.930 0.544 1.133
H16 -0.676 0.020 -2.444
H17 0.630 1.609 -0.139
H18 2.926 3.067 -3.111
H19 2.866 1.348 -2.668
H20 2.921 2.602 -1.403